# Reaction energies, calculated (gas phase, 298.15 K, from a machine-learned potential, ±4 kJ/mol)

reaction	reaction enthalpy (kJ/mol)
N#COc1nnc(Cl)n1CC1CC2(C#N)CCCC2N1 + methane (C) ⇌ hydrogen cyanide (C#N) + CC12CCCC1NC(Cn1c(Cl)nnc1OC#N)C2	39
N#COc1nnc(Cl)n1CC1CC2(C#N)CCCC2N1 + chlorine (ClCl) ⇌ N#COc1nnc(Cl)n1CC1CC2(C#N)CC(Cl)CC2N1 + hydrogen chloride (Cl)	-115
N#COc1nnc(Cl)n1CC1CC2(C#N)CCCC2N1 + chlorine (ClCl) ⇌ N#COc1nnc(Cl)n1CC1CC2(C#N)C(Cl)CCC2N1 + hydrogen chloride (Cl)	-116
N#COc1nnc(Cl)n1CC1CC2(C#N)CCCC2N1 + methane (C) ⇌ CC1CC2(C#N)CCCC2N1 + Cn1c(Cl)nnc1OC#N	26
N#COc1nnc(Cl)n1CC1CC2(C#N)CCCC2N1 + water (O) ⇌ N#CC12CCCC1NC(Cn1c(Cl)nnc1OC(N)=O)C2	-198
N#COc1nnc(Cl)n1CC1CC2(C#N)CCCC2N1 + water (O) ⇌ N#COc1nnc(Cl)n1CC1CC2(C(N)=O)CCCC2N1	-84